**Computed conformers (gas phase, atoms numbered as in the SMILES, hydrogens last, machine-learned potential, ±0.4 kJ/mol)**

**C#CC[C@@H]1N[C@H]1C(F)(F)F**

conformer: shape | ΔE (kJ/mol)
1: C2-C3-C4-N5 38°; N5-C6-C7-F8 42° | 0.00
2: C2-C3-C4-N5 155°; N5-C6-C7-F8 -82° | 2.99
3: C2-C3-C4-N5 -88°; N5-C6-C7-F8 -82° | 4.59
4: C2-C3-C4-N5 159°; N5-C6-C7-F8 163° | 8.48
5: C2-C3-C4-N5 -77°; N5-C6-C7-F8 -79° | 8.68

**C#CC[C@@H]1N[C@@H]1C(N)=O**

1: C2-C3-C4-N5 -84°; N5-C6-C7-N8 3°; C6-C7-N8-H16 7° | 0.00
2: C2-C3-C4-N5 157°; N5-C6-C7-N8 167°; C6-C7-N8-H16 172°; hydrogen bond N5-H···O9 2.28 Å | 1.57
3: C2-C3-C4-N5 -82°; N5-C6-C7-N8 166°; C6-C7-N8-H16 -5° | 5.90
4: C2-C3-C4-N5 158°; N5-C6-C7-N8 -136°; C6-C7-N8-H16 21° | 19.26

**C#CC[C@@H]1N[C@H]1C(N)=O**

1: C2-C3-C4-N5 35°; N5-C6-C7-N8 8°; C6-C7-N8-H16 -14° | 0.00
2: C2-C3-C4-N5 153°; N5-C6-C7-N8 -160°; C6-C7-N8-H16 -8°; hydrogen bond N5-H···O9 2.28 Å | 1.34
3: C2-C3-C4-N5 47°; N5-C6-C7-N8 -159°; C6-C7-N8-H16 0°; hydrogen bond N5-H···O9 2.30 Å | 5.30
4: C2-C3-C4-N5 -75°; N5-C6-C7-N8 8°; C6-C7-N8-H16 -176° | 6.70
5: C2-C3-C4-N5 160°; N5-C6-C7-N8 10°; C6-C7-N8-H16 -16° | 8.77

**C#CC[C@@H]1N[C@@H]1CC#N**

1: C2-C3-C4-N5 148°; N5-C6-C7-C8 86° | 0.00
2: C2-C3-C4-N5 148°; N5-C6-C7-C8 -167° | 1.24
3: C2-C3-C4-N5 -88°; N5-C6-C7-C8 -151° | 1.75
4: C2-C3-C4-N5 -89°; N5-C6-C7-C8 87° | 4.74
5: C2-C3-C4-N5 150°; N5-C6-C7-C8 77° | 12.99

**C#CC[C@@H]1N[C@H]1CC#N**

1: C2-C3-C4-N5 38°; N5-C6-C7-C8 156° | 0.00
2: C2-C3-C4-N5 37°; N5-C6-C7-C8 -85° | 2.64
3: C2-C3-C4-N5 155°; N5-C6-C7-C8 40° | 3.85
4: C2-C3-C4-N5 -77°; N5-C6-C7-C8 156° | 7.23
5: C2-C3-C4-N5 -86°; N5-C6-C7-C8 40° | 7.85

**C#CC[C@@H]1N[C@@H]1Cl**

conformer: shape; ΔE (kJ/mol)
1: C2-C3-C4-N5 160°; 0.00
2: C2-C3-C4-N5 -88°; 0.94
3: C2-C3-C4-N5 163°; 4.03
4: C2-C3-C4-N5 -77°; 4.60